**Bond dissociation enthalpies of OCc1ccnc(CO)n1, computed (isolated molecules, 298.15 K, machine-learned potential, ±0.02 eV)**

bond  radicals formed                             bond dissociation enthalpy (eV)
C-H   OCc1[c]cnc(CO)n1 + hydrogen atom, [H]       4.997
O-H   [O]Cc1nccc(CO)n1 + hydrogen atom, [H]       4.729
C-H   OCc1c[c]nc(CO)n1 + hydrogen atom, [H]       4.697
O-H   [O]Cc1ccnc(CO)n1 + hydrogen atom, [H]       4.617
C-C   OCc1ccn[c]n1 + [CH2]O                       4.359
C-C   [CH2]O + OCc1n[c]ccn1                       4.231
C-O   [CH2]c1nccc(CO)n1 + hydroxyl radical, [OH]  3.710
C-O   hydroxyl radical, [OH] + [CH2]c1ccnc(CO)n1  3.678
C-H   O[CH]c1nccc(CO)n1 + hydrogen atom, [H]      3.457
C-H   O[CH]c1ccnc(CO)n1 + hydrogen atom, [H]      3.423